**Computed conformers of O=C(/C=C/Cl)OCOC(F)(F)F (gas phase, atoms numbered as in the SMILES, hydrogens last, from a machine-learned potential, ±0.4 kJ/mol)**

| conformer | shape | relative energy (kJ/mol) |
| --- | --- | --- |
| 1 | O1-C2-C3-C4 0°; O1-C2-O6-C7 0°; C2-O6-C7-O8 -179°; O6-C7-O8-C9 -91°; C7-O8-C9-F10 177° | 0.0 |
| 2 | O1-C2-C3-C4 178°; O1-C2-O6-C7 -1°; C2-O6-C7-O8 -178°; O6-C7-O8-C9 89°; C7-O8-C9-F10 -57° | 0.9 |
| 3 | O1-C2-C3-C4 1°; O1-C2-O6-C7 -3°; C2-O6-C7-O8 -82°; O6-C7-O8-C9 158°; C7-O8-C9-F10 -62° | 1.0 |
| 4 | O1-C2-C3-C4 177°; O1-C2-O6-C7 -2°; C2-O6-C7-O8 -177°; O6-C7-O8-C9 86°; C7-O8-C9-F10 178° | 1.1 |
| 5 | O1-C2-C3-C4 -177°; O1-C2-O6-C7 5°; C2-O6-C7-O8 83°; O6-C7-O8-C9 -158°; C7-O8-C9-F10 -57° | 2.4 |